Calculated positions (Å) and forces (kJ/mol/Å, ±0.9), distorted molecules. Atoms in the order of the SMILES, hydrogens last

C=C/C(CCC(C)=O)=N/C

Energy above the relaxed shape: 465.0 kJ/mol

atom x y z Fx Fy Fz
C1 2.012 1.555 -1.630 50.6 26.3 -1258.0
C2 2.093 1.662 -0.439 -292.4 -73.4 1210.9
C3 0.885 1.275 0.516 101.8 -14.1 385.6
C4 -0.442 0.736 -0.014 440.0 45.9 -604.2
C5 -0.324 -0.724 -0.397 -645.7 -25.4 737.4
C6 -1.504 -1.370 -1.080 126.9 219.9 321.1
C7 -1.460 -2.779 -1.275 -367.8 -224.0 3.7
O8 -2.463 -0.683 -1.163 -296.2 111.6 -127.7
N9 1.096 1.316 1.911 92.8 72.4 -705.2
C10 -0.013 0.933 2.707 229.3 172.0 368.7
H11 2.986 1.896 -2.298 -274.3 -113.1 132.5
H12 1.000 1.294 -2.134 212.9 41.9 50.3
H13 2.877 1.872 0.218 151.8 59.9 29.7
H14 -0.586 1.263 -1.110 -23.9 -82.3 273.8
H15 -1.192 0.924 0.601 -330.0 81.9 230.6
H16 0.381 -1.039 -0.872 867.2 -219.9 -545.6
H17 -0.130 -1.470 0.576 -73.3 189.1 -174.2
H18 -2.499 -3.067 -1.674 162.0 22.4 11.8
H19 -1.396 -3.352 -0.338 51.5 41.6 -28.5
H20 -0.705 -2.982 -1.946 158.8 -109.0 -131.9
H21 -0.220 -0.109 2.538 -110.9 -18.7 6.1
H22 0.582 1.028 3.785 -230.3 -53.6 -198.9
H23 -0.752 1.782 2.672 -0.9 -151.3 12.1

Bond to hydrogen, length, relaxed length, force on H away from its neighbour:
C1–H11 1.229 1.081 -320.7
C1–H12 1.160 1.081 -217.0
C2–H13 1.044 1.082 144.7
C4–H14 1.225 1.088 -277.7
C4–H15 0.988 1.087 409.6
C5–H16 0.907 1.093 1036.7
C5–H17 1.241 1.095 -261.6
C7–H18 1.150 1.086 -156.1
C7–H19 1.100 1.090 -42.9
C7–H20 1.030 1.090 223.8
C10–H21 1.076 1.093 38.5
C10–H22 1.235 1.087 -288.7
C10–H23 1.126 1.092 -113.9

CS(=O)(=O)/C=C(\O)COc1ccccc1

Energy above the relaxed shape: 864.2 kJ/mol

atom x y z Fx Fy Fz
C1 -2.043 -0.033 2.569 849.1 -491.5 -1264.1
S2 -2.899 -0.291 0.876 84.8 1891.2 463.1
O3 -3.359 -1.507 0.861 -433.0 -1278.6 -126.5
O4 -3.898 0.925 0.987 280.7 -404.9 -101.1
C5 -1.807 0.167 -0.346 -272.6 -1326.9 -164.5
C6 -1.488 -0.865 -1.284 167.3 247.5 189.4
O7 -1.791 -2.168 -1.219 -22.1 77.0 -38.6
C8 -0.377 -0.625 -2.305 -138.1 276.2 -243.4
O9 0.474 0.613 -2.032 -515.0 -322.4 -339.0
C10 1.330 0.487 -1.085 268.2 716.9 27.0
C11 1.706 -0.565 -0.383 258.9 -11.3 366.6
C12 2.627 -0.470 0.703 -52.8 494.6 -254.8
C13 3.229 0.946 0.884 45.3 -981.9 335.6
C14 3.018 1.861 0.025 -261.5 628.5 -359.1
C15 1.911 1.831 -0.931 433.2 -1102.7 853.8
H16 -1.526 0.758 2.482 295.4 586.9 42.5
H17 -2.631 -0.374 3.105 -958.8 -430.9 941.8
H18 -1.228 -0.992 2.351 -163.3 244.4 110.1
H19 -1.528 1.022 -0.436 306.4 960.8 -95.5
H20 -2.518 -2.254 -0.593 -26.1 -39.9 29.8
H21 -0.894 -0.426 -3.427 157.4 -54.0 297.0
H22 0.268 -1.471 -2.322 33.8 -69.2 -27.7
H23 1.117 -1.362 -0.485 -159.0 -348.8 -35.2
H24 2.896 -1.313 1.258 34.8 -82.6 91.8
H25 3.996 0.823 1.625 32.3 110.6 25.4
H26 3.523 2.844 0.234 -42.7 -88.8 -66.9
H27 1.785 2.531 -1.482 -202.6 799.7 -658.1

Bond to hydrogen, length, relaxed length, force on H away from its neighbour:
C1–H16 0.949 1.087 646.2
C1–H17 0.866 1.088 1404.2
C1–H18 1.277 1.084 -306.5
C5–H19 0.904 1.079 1012.9
O7–H20 0.963 0.980 42.6
C8–H21 1.251 1.088 -339.9
C8–H22 1.064 1.092 76.0
C11–H23 0.996 1.079 376.6
C12–H24 1.045 1.080 124.4
C13–H25 1.074 1.079 27.9
C14–H26 1.125 1.081 -109.2
C15–H27 0.900 1.080 1053.6